## Computed deprotonation enthalpies of O=C(OCCO)c1cc(F)cc(NCC(F)(F)F)c1 (gas phase, 298.15 K, ±0.03 eV)

ion formed: atom | deprotonation enthalpy (eV)
O=C(OCCO)c1cc(F)cc([N-]CC(F)(F)F)c1: N | 14.753
O=C(OCC[O-])c1cc(F)cc(NCC(F)(F)F)c1: O | 15.945